Torsional energies (calculated, gas phase, the rest relaxed at each angle, atoms numbered as in the SMILES, hydrogens last, from a machine-learned potential, ±0.4 kJ/mol)

**CC(C)(C)c1ccc[nH]1**

| C1-C2-C5-C6 angle (degrees) | relative energy (kJ/mol) |
| --- | --- |
| 0 | 0.0 |
| 60 | 3.4 |
| 120 | 0.0 |
| 180 | 3.4 |
| 240 | 0.0 |
| 300 | 3.4 |

**COC[C@@H]1CN1**

| O2-C3-C4-C5 angle (degrees) | relative energy (kJ/mol) |
| --- | --- |
| 0 | 8.1 |
| 60 | 20.0 |
| 120 | 13.1 |
| 180 | 4.5 |
| 240 | 5.6 |
| 300 | 4.7 |